# Proton affinities, computed (gas phase, 298.15 K, ±0.5 kcal/mol)

## ONc1c[nH]c(Oc2cncnc2)c1

| ion formed | atom | proton affinity (kcal/mol) |
| --- | --- | --- |
| ONc1c[nH]c(Oc2cnc[nH+]c2)c1 | N | 216.4 |
| O[NH2+]c1c[nH]c(Oc2cncnc2)c1 | N | 211.1 |
| ONc1c[nH]c([OH+]c2cncnc2)c1 | O | 170.4 |

## CC(O)C(O)CC(=O)O

| ion formed | atom | proton affinity (kcal/mol) |
| --- | --- | --- |
| CC([OH2+])C(O)CC(=O)O | O | 208.9 |
| CC(O)C(O)CC(O)=[OH+] | O | 207.7 |
| CC(O)C([OH2+])CC(=O)O | O | 206.4 |